Calculated geometry (isolated molecules, Å, at the energy minimum)

24
C7H12F3NO
C 0.6833 0.8455 -0.9083
F -2.5094 -2.0195 -1.2614
H -1.1053 0.8261 -2.0991
F -3.5633 -1.1082 0.3810
H -0.3260 -0.7493 -1.9236
C 2.6847 0.4653 0.3786
H 2.4951 1.6661 1.9123
C -0.5870 0.1710 -1.3995
C -2.7524 -0.8499 -0.6549
H 0.2787 0.6565 1.7387
H 1.1224 -0.8930 1.9082
C -1.4875 -0.1598 -0.2131
C -0.7271 -0.9966 0.8113
O 2.7369 1.7534 0.9889
H -1.3454 -1.1761 1.6906
H 1.3568 1.0321 -1.7447
H 3.1626 -0.2749 1.0227
C 0.5488 -0.2756 1.2149
H -1.8143 0.7720 0.2584
N 1.3744 -0.0104 0.0476
H 3.2565 0.5661 -0.5409
F -3.4504 -0.0992 -1.5180
H 0.4364 1.8196 -0.4624
H -0.4685 -1.9612 0.3728
SMILES: OCN1CCC(C(F)(F)F)CC1

22
C6H13NO2
C 2.2622 0.4619 -0.7779
H 0.9174 -1.1619 0.9915
N 0.8633 0.1919 -0.6380
H 2.3749 1.4149 -1.2985
H -1.8969 1.7833 0.5215
H 1.1714 -1.8586 -0.6076
C 0.5917 -1.1173 -0.0575
H -1.4475 -0.3553 1.6172
H 2.7086 -0.3301 -1.3745
C -1.7030 -0.3508 0.5492
O -3.1024 -0.5367 0.3898
H 2.8288 1.2960 0.8970
O 3.0144 0.4770 0.4349
H -3.3283 -1.4084 0.7202
C -0.8938 -1.4289 -0.1511
C 0.1405 1.2462 0.0585
H 0.3948 2.1997 -0.4075
C -1.3589 1.0077 -0.0234
H -1.0947 -2.4035 0.3002
H 0.4352 1.3037 1.1195
H -1.6794 1.0374 -1.0656
H -1.1980 -1.4680 -1.1980
SMILES: OCN1CCC(O)CC1

21
C6H13NO
C 0.1551 -0.0123 1.1741
H -0.6070 0.9968 -1.9158
C 1.1994 -1.0605 0.8245
H -2.2531 1.3754 1.5523
H 1.4816 -0.2901 -1.8323
C -0.4705 0.2433 -1.1393
H 0.4629 0.5555 2.0545
H -0.3573 2.5519 1.2689
C -0.8182 2.0562 0.4121
C 0.8053 -1.7951 -0.4512
H 1.5797 -2.5071 -0.7382
H -0.7911 -0.5248 1.4177
N -0.0167 0.9212 0.0702
H 0.1897 -1.3073 -2.4681
H -0.1068 -2.3707 -0.2667
H -1.4444 -0.2410 -0.9773
H 1.3093 -1.7590 1.6552
C 0.5493 -0.7967 -1.5738
O -2.1931 1.7866 0.6885
H -0.8332 2.7385 -0.4347
H 2.1591 -0.5606 0.6793
SMILES: OCN1CCCCC1

18
C5H10BrNS
H 1.1603 -0.1693 -1.4358
H 0.1887 2.1764 1.3551
Br 0.6489 0.2292 3.3679
C -0.2045 1.2208 -0.5424
H -1.2846 1.3426 -0.4366
C 0.4388 1.2522 0.8387
H -0.0449 -2.2107 -0.8057
C 0.3186 -1.1446 1.0250
H 0.1675 2.0550 -1.1365
S -0.6475 -0.1923 -2.8969
H -1.9207 -0.1031 -2.4925
H 1.5324 1.1928 0.7501
H 1.4121 -1.2085 0.9371
H -0.0179 -1.9485 1.6757
H -1.4146 -1.2596 -0.2346
N -0.0902 0.1309 1.6209
C 0.0862 -0.1003 -1.2402
C -0.3286 -1.2629 -0.3495
SMILES: SC1CCN(Br)CC1

25
C8H15NS
C 1.0897 0.9882 1.2995
H -1.9863 0.3315 -1.1930
C -1.0079 0.0339 0.6956
H 2.0048 -0.3798 -0.6670
H -1.0955 -2.4810 -0.4441
N 0.3192 0.4199 0.2346
C -1.8521 -0.4703 -0.4651
H -1.4743 0.9062 1.1532
H -0.9404 -0.7492 1.4715
H 1.1481 -1.5235 0.3743
H 3.0740 1.9644 1.5070
C -1.1638 -1.6448 -1.1434
H 0.1860 2.9663 0.9741
C 2.1617 1.9648 0.9308
C 1.0127 -0.7129 -0.3633
H -3.1922 -2.5417 -2.0052
H -2.8394 -0.7650 -0.1054
C 0.2445 -1.2444 -1.5629
H 0.1849 -0.4631 -2.3239
H 2.2704 2.1800 -0.1212
S -2.0479 -2.2251 -2.6222
H 0.9485 2.7658 2.6238
H 1.2899 0.3350 2.1499
H 0.7701 -2.0974 -1.9939
C 0.8954 2.4421 1.5959
SMILES: SC1CCN(C2CC2)CC1

31
C12H17NS
C 0.6982 -4.1561 -1.3255
H 1.3895 -3.5806 -3.2737
H -2.7655 1.4353 -0.6040
H -0.7760 1.8214 2.5605
H 1.8374 0.4857 -1.0593
N 0.3385 0.5491 0.4406
C 1.4926 -0.0853 -0.1812
C 0.7071 -2.4143 0.3413
C -0.4647 2.4668 1.7376
H 1.5354 1.6685 1.7125
C -1.9753 1.3099 0.1372
H -2.3380 0.6230 0.9051
H 0.5038 -2.0737 1.3476
C 1.2129 -1.5070 -0.5907
H 2.3048 -0.0706 0.5491
C -0.7421 0.7149 -0.5226
H -0.4195 1.3653 -1.3560
H 1.8371 -1.2401 -2.6222
H 1.0808 2.5212 0.2312
C 1.2007 -3.2592 -2.2590
H -2.5824 4.4177 2.0515
C 1.4541 -1.9402 -1.8907
C 0.4512 -3.7293 -0.0228
C 0.7139 1.8332 1.0144
C -1.6310 2.6468 0.7792
H 0.4988 -5.1799 -1.6084
H 0.0595 -4.4236 0.7076
H -1.3509 3.3505 -0.0075
H -0.1656 3.4279 2.1594
H -0.9797 -0.2609 -0.9453
S -3.1256 3.2837 1.5940
SMILES: SC1CCN(Cc2ccccc2)CC1